## Isomers of C18H18N2O2S, calculated (isolated molecules, 298.15 K, ±0.3 kcal/mol)

| isomer | enthalpy above the lowest of these (kcal/mol) |
| --- | --- |
| O=C(O)c1ccccc1SC/C=C\c1ccc2c(n1)NCCC2 | 0.0 |
| O=C(O)c1ccccc1SC/C=C/c1ccc2c(n1)NCCC2 | 1.9 |